Geometry, computed (isolated molecules, Å, at the energy minimum)

23
C8H14S
C 3.0571 -0.7384 -0.3631
H -3.1054 -0.5793 -1.0905
H 3.9176 -0.1432 -0.6753
H 1.1916 -1.7890 -2.0556
H -3.1442 -0.2351 1.9508
H 3.1896 -1.7551 -0.7259
H -1.8305 1.8055 1.1882
H -0.1223 -0.7143 0.9821
C 1.7892 -0.1360 -0.8862
S 1.0634 1.3326 1.3538
H 0.6351 1.6685 -0.9971
C -0.3788 0.2499 1.4220
H -0.5571 0.0901 2.4861
C 0.9692 -0.7869 -1.7154
C -1.6248 0.8253 0.7537
H 0.0594 -0.3270 -2.0786
C -3.4248 -0.7093 -0.0643
H 3.0528 -0.7483 0.7267
H -1.4413 0.9721 -0.3116
H -4.2666 -1.3624 0.1151
C -2.8033 -0.0806 0.9319
C 1.4570 1.2489 -0.4197
H 2.3172 1.9117 -0.5271
SMILES: C=CCCSCC(=C)C

42
C16H22N2O2
O -0.5178 -2.3184 1.4533
C -2.2807 -1.9911 -0.0592
H -2.1801 -3.4317 -2.3440
C 0.3880 3.2726 1.8953
H 0.1649 -3.1781 -1.0146
H -0.0526 2.4212 2.3965
C 1.0278 3.1504 0.6657
H 2.6231 -1.1784 1.7882
O 1.3361 1.8065 -1.2699
H -0.2825 -0.2083 -1.1432
H 0.3191 -0.9356 2.7291
C -2.6934 -1.5554 -1.4661
C 1.7653 -1.5647 1.2334
C 1.5146 4.3051 0.0645
C -0.9984 -1.3781 0.4911
C 0.2757 4.5347 2.4677
H -1.2344 -0.4426 1.0188
H -0.2286 4.6579 3.4173
H 1.3781 -2.2058 -1.8220
H -0.3853 -1.1322 -3.2123
C 1.1944 1.8470 -0.0581
C 0.3275 -2.2225 -1.5202
H -2.5114 -0.4874 -1.6144
C -2.0226 -2.3729 -2.5712
C 1.3634 5.5164 0.7261
H 2.1377 -0.5066 -0.6154
C 0.5996 -1.8395 2.1687
C 1.3546 -0.5901 0.1393
H 1.1872 0.8462 1.7137
H 1.9948 4.2440 -0.9010
H -2.5348 -2.1821 -3.5165
N 1.1765 0.7363 0.7162
H 1.7438 6.4291 0.2867
H -2.1422 -3.0744 -0.0531
N 0.7567 5.6469 1.9100
H 0.8550 -2.6091 2.8941
C 0.0663 -1.0612 -0.5570
H -3.7718 -1.6924 -1.5585
H 2.0654 -2.5044 0.7689
C -0.5314 -2.1262 -2.7799
H -3.0810 -1.7836 0.6516
H -0.1667 -2.8416 -3.5200
SMILES: O=C(N[C@H]1CCO[C@@H]2CCCCC[C@@H]21)c1ccncc1

25
C10H10N2O3
H 2.3009 1.7716 -1.0030
C -1.6482 -0.2509 -0.1125
H -1.4225 -1.2092 -2.0282
C -1.7902 2.1356 -0.2872
H 1.0986 0.4654 -0.9665
C 1.8916 0.9606 -0.4082
C 2.9073 -0.9510 1.0642
H -1.8944 3.1108 0.1703
H -1.8859 1.0732 1.5745
C -1.5317 -0.2737 -1.4966
O -0.3954 -1.9550 2.7443
H 1.4472 1.3379 0.5109
C -1.5502 0.9278 -2.1978
O 4.0051 -0.0792 -0.7755
C 2.9889 -0.0188 -0.1178
O 0.7198 -1.2507 0.8910
H -1.4587 0.9295 -3.2764
C -1.7865 0.9920 0.4997
C -1.6114 -1.5113 0.7072
C -0.3971 -1.6124 1.6038
N -1.6715 2.1231 -1.6185
H 3.8580 -1.2051 1.5165
N 1.9097 -1.5422 1.5962
H -2.4804 -1.5842 1.3571
H -1.6033 -2.3836 0.0524
SMILES: CC(=O)/C=N\OC(=O)Cc1ccncc1